# Isomers, computed (isolated molecules, 298.15 K, ±0.2 kcal/mol)

## C9H11FO

isomer,relative enthalpy (kcal/mol)
C#CCC(=C)CO/C=C\CF,1.2
C#CCC(=C)CO/C=C/CF,0.0

## C7H9NO3S

isomer,relative enthalpy (kcal/mol)
C[S@@](=O)COC(=O)/C=C\CC#N,0.7
C[S@@](=O)COC(=O)/C=C/CC#N,0.0